Relaxed molecules, calculated positions (Å). Atoms in the order of the SMILES, hydrogens last

N[C@@H]1C(=O)OC[C@@H]1O:

Bonds of each atom but hydrogen, with their lengths:
N1: C2 1.445, H9 1.014, H10 1.009
C2: N1 1.445, C3 1.523, C7 1.529, H11 1.095
C3: C2 1.523, O4 1.198, O5 1.342
O4: C3 1.198
O5: C3 1.342, C6 1.442
C6: O5 1.442, C7 1.520, H12 1.090, H13 1.084
C7: C2 1.529, C6 1.520, O8 1.403, H14 1.093
O8: C7 1.403, H15 0.969

atom x y z
N1 0.858 -1.476 0.787
C2 0.705 -0.224 0.081
C3 0.353 0.893 1.054
O4 0.749 1.003 2.179
O5 -0.484 1.761 0.464
C6 -0.848 1.283 -0.847
C7 -0.497 -0.196 -0.864
O8 -1.553 -0.935 -0.310
H9 1.133 -1.287 1.744
H10 1.564 -2.062 0.366
H11 1.602 0.100 -0.457
H12 -0.283 1.845 -1.590
H13 -1.912 1.447 -0.976
H14 -0.257 -0.540 -1.873
H15 -1.131 -1.610 0.242

C#CC1=NNCC1:

Bonds of each atom but hydrogen, with their lengths:
C1: C2 1.207, H8 1.061
C2: C1 1.207, C3 1.419
C3: C2 1.419, N4 1.290, C7 1.511
N4: C3 1.290, N5 1.387
N5: N4 1.387, C6 1.471, H9 1.008
C6: N5 1.471, C7 1.525, H10 1.085, H11 1.095
C7: C3 1.511, C6 1.525, H12 1.093, H13 1.086

atom x y z
C1 0.221 -3.079 -0.859
C2 0.296 -1.944 -0.454
C3 0.292 -0.597 -0.007
N4 1.332 -0.037 0.512
N5 0.969 1.230 0.945
C6 -0.241 1.644 0.218
C7 -0.925 0.299 0.000
H8 0.181 -4.080 -1.209
H9 1.760 1.850 0.865
H10 -0.825 2.343 0.808
H11 0.012 2.101 -0.744
H12 -1.570 0.030 0.840
H13 -1.505 0.240 -0.916

C[S@@](=O)[C@H]1C(=O)N[C@H]1[Si](C)(C)C:

Bonds of each atom but hydrogen, with their lengths:
C1: S2 1.791, H13 1.089, H14 1.090, H15 1.087
S2: C1 1.791, O3 1.484, C4 1.801
O3: S2 1.484
C4: S2 1.801, C5 1.544, C8 1.555, H16 1.089
C5: C4 1.544, O6 1.204, N7 1.359
O6: C5 1.204
N7: C5 1.359, C8 1.484, H17 1.006
C8: C4 1.555, N7 1.484, Si9 1.904, H18 1.096
Si9: C8 1.904, C10 1.863, C11 1.860, C12 1.871
C10: Si9 1.863, H19 1.092, H20 1.090, H21 1.089
C11: Si9 1.860, H22 1.092, H23 1.090, H24 1.090
C12: Si9 1.871, H25 1.093, H26 1.091, H27 1.090

atom x y z
C1 1.613 2.537 2.199
S2 1.247 1.567 0.738
O3 2.451 0.766 0.406
C4 0.096 0.466 1.579
C5 -1.286 1.126 1.774
O6 -1.692 2.080 2.386
N7 -1.864 0.228 0.934
C8 -0.639 -0.572 0.685
Si9 -0.236 -0.973 -1.132
C10 -0.014 0.546 -2.188
C11 1.274 -2.059 -1.152
C12 -1.745 -1.913 -1.716
H13 2.089 1.889 2.933
H14 0.679 2.952 2.578
H15 2.295 3.327 1.896
H16 0.575 0.069 2.473
H17 -2.826 0.101 0.667
H18 -0.685 -1.527 1.220
H19 -0.079 0.260 -3.240
H20 -0.786 1.292 -1.997
H21 0.958 1.009 -2.025
H22 1.499 -2.389 -2.168
H23 1.133 -2.948 -0.537
H24 2.132 -1.505 -0.770
H25 -2.639 -1.285 -1.703
H26 -1.608 -2.258 -2.742
H27 -1.939 -2.788 -1.095

CC(C)[C@@](C)(O)C#N:

Bonds of each atom but hydrogen, with their lengths:
C1: C2 1.524, H9 1.088, H10 1.092, H11 1.089
C2: C1 1.524, C3 1.524, C4 1.536, H12 1.093
C3: C2 1.524, H13 1.091, H14 1.088, H15 1.087
C4: C2 1.536, C5 1.525, O6 1.420, C7 1.486
C5: C4 1.525, H16 1.091, H17 1.087, H18 1.088
O6: C4 1.420, H19 0.960
C7: C4 1.486, N8 1.157
N8: C7 1.157

atom x y z
C1 -1.054 0.419 -1.338
C2 0.143 0.657 -0.426
C3 -0.043 1.937 0.380
C4 0.421 -0.544 0.491
C5 0.661 -1.835 -0.284
O6 1.574 -0.204 1.247
C7 -0.728 -0.747 1.411
N8 -1.622 -0.928 2.123
H9 -0.904 -0.418 -2.017
H10 -1.957 0.232 -0.753
H11 -1.232 1.308 -1.942
H12 1.047 0.749 -1.033
H13 -0.934 1.870 1.006
H14 -0.170 2.781 -0.295
H15 0.814 2.130 1.020
H16 0.965 -2.628 0.401
H17 -0.237 -2.165 -0.800
H18 1.458 -1.668 -1.005
H19 1.798 -0.946 1.814

CS(=O)(=O)[C@@H](N)C(=O)NCF:

Bonds of each atom but hydrogen, with their lengths:
C1: S2 1.760, H12 1.086, H13 1.083, H14 1.088
S2: C1 1.760, O3 1.436, O4 1.437, C5 1.822
O3: S2 1.436
O4: S2 1.437
C5: S2 1.822, N6 1.443, C7 1.523, H15 1.090
N6: C5 1.443, H16 1.011, H17 1.016
C7: C5 1.523, O8 1.216, N9 1.357
O8: C7 1.216
N9: C7 1.357, C10 1.418, H18 1.007
C10: N9 1.418, F11 1.385, H19 1.084, H20 1.086
F11: C10 1.385

atom x y z
C1 -0.573 2.294 -1.486
S2 0.218 0.756 -1.814
O3 -0.193 0.312 -3.116
O4 1.619 0.865 -1.513
C5 -0.442 -0.494 -0.664
N6 0.171 -1.757 -0.997
C7 -0.224 -0.084 0.787
O8 -0.551 1.017 1.187
N9 0.345 -1.042 1.561
C10 0.507 -0.858 2.958
F11 -0.606 -1.312 3.646
H12 -1.647 2.157 -1.574
H13 -0.299 2.636 -0.496
H14 -0.211 2.960 -2.266
H15 -1.517 -0.541 -0.838
H16 -0.193 -2.096 -1.877
H17 1.171 -1.629 -1.121
H18 0.453 -1.952 1.144
H19 0.615 0.201 3.163
H20 1.359 -1.431 3.312

CS/C=C/C=C\Cc1ccccc1:

Bonds of each atom but hydrogen, with their lengths:
C1: S2 1.802, H14 1.087, H15 1.087, H16 1.087
S2: C1 1.802, C3 1.744
C3: S2 1.744, C4 1.344, H17 1.085
C4: C3 1.344, C5 1.451, H18 1.083
C5: C4 1.451, C6 1.343, H19 1.085
C6: C5 1.343, C7 1.498, H20 1.084
C7: C6 1.498, C8 1.512, H21 1.092, H22 1.091
C8: C7 1.512, C9 1.392, C13 1.396
C9: C8 1.392, C10 1.393, H23 1.082
C10: C9 1.393, C11 1.389, H24 1.081
C11: C10 1.389, C12 1.391, H25 1.081
C12: C11 1.391, C13 1.389, H26 1.081
C13: C8 1.396, C12 1.389, H27 1.083

atom x y z
C1 -4.684 -1.071 2.757
S2 -4.264 -0.556 1.082
C3 -2.771 -1.433 0.873
C4 -1.777 -1.014 0.072
C5 -0.587 -1.810 -0.164
C6 0.447 -1.478 -0.954
C7 0.585 -0.226 -1.765
C8 1.656 0.692 -1.221
C9 2.709 1.122 -2.024
C10 3.685 1.979 -1.521
C11 3.615 2.416 -0.204
C12 2.567 1.991 0.606
C13 1.598 1.133 0.102
H14 -5.652 -0.634 2.987
H15 -3.947 -0.711 3.471
H16 -4.763 -2.154 2.813
H17 -2.703 -2.389 1.382
H18 -1.868 -0.048 -0.410
H19 -0.540 -2.754 0.368
H20 1.287 -2.162 -1.003
H21 0.840 -0.490 -2.793
H22 -0.364 0.310 -1.807
H23 2.766 0.785 -3.051
H24 4.497 2.301 -2.158
H25 4.372 3.080 0.189
H26 2.506 2.325 1.632
H27 0.791 0.793 0.739